**Computed tautomeric equilibria (gas phase, 298.15 K, ±1.7 kJ/mol)**

tautomer A,tautomer B,ΔH (A to B) (kJ/mol),ΔG (A to B) (kJ/mol)
FC(F)(F)c1ccc(Cc2ccccc2)nc1,FC(F)(F)C1=CNC(=Cc2ccccc2)C=C1,62,62
FC(F)(F)c1ccc(S)nc1,FC(F)(F)c1ccc(=S)[nH]c1,6,7
Fc1ccc(S)cn1,FC1=NCC(=S)C=C1,93,95
N#Cc1ccc(C(N)=O)nc1,N#Cc1ccc(C(=N)O)nc1,57,58
N#Cc1ccc(N)nc1,N#Cc1ccc(=N)[nH]c1,58,58
N#Cc1ccc(O)nc1,N#Cc1ccc(=O)[nH]c1,4,4
N#Cc1ccc(S)cn1,N#CC1=NCC(=S)C=C1,112,112
N#Cc1ccc(S)nc1,N#Cc1ccc(=S)[nH]c1,9,11